Tautomeric equilibria, calculated (isolated molecules, 298.15 K, machine-learned potential, ±0.4 kcal/mol)

tautomer A	tautomer B	ΔH (A to B) (kcal/mol)	ΔG (A to B) (kcal/mol)
C=C(S)C=O	CC(S)=C=O	4.5	3.6
CC(=S)C=O	CC(S)=C=O	2.7	2.5
C=C(N)C(O)OCOC	COCOC(=O)C(C)N	-20.2	-20.5
COCOC(O)C(C)=N	COCOC(=O)C(C)N	-15.4	-15.4
COCOC(O)=C(C)N	COCOC(=O)C(C)N	-21.0	-21.2
NN1CC(=CO)CC1=O	NN1CC(C=O)CC1=O	-7.7	-7.5
NN1CC(=CO)C=C1O	NN1CC(C=O)CC1=O	-27.4	-28.1
NN1CC(C=O)C=C1O	NN1CC(C=O)CC1=O	-22.7	-23.3
CCC=C(O)Cl	CCCC(=O)Cl	-19.4	-19.0